## Computed conformers of CO[C@@]1(CCCO)[C@@H](NO)N[C@@H]2SCC[C@H](N)[C@H]2[C@@H]1O (gas phase, atoms numbered as in the SMILES, hydrogens last, ±0.4 kJ/mol)

conformer  shape                                                                                                                                                           ΔE (kJ/mol)
1          C1-O2-C3-C4 -60°; O2-C3-C4-C5 -162°; C3-C4-C5-C6 -170°; C4-C5-C6-O7 66°; C5-C6-O7-H30 180°; hydrogen bond O10-H···N11 2.03 Å; hydrogen bond N17-H···O20 2.18 Å  0.0
2          C1-O2-C3-C4 68°; O2-C3-C4-C5 32°; C3-C4-C5-C6 65°; C4-C5-C6-O7 171°; C5-C6-O7-H30 -58°; hydrogen bond O10-H···O2 1.95 Å; hydrogen bond O20-H···N17 1.88 Å       2.7
3          C1-O2-C3-C4 -49°; O2-C3-C4-C5 -51°; C3-C4-C5-C6 -105°; C4-C5-C6-O7 103°; C5-C6-O7-H30 -56°; hydrogen bond O7-H···O20 1.92 Å                                     3.3
4          C1-O2-C3-C4 -56°; O2-C3-C4-C5 -51°; C3-C4-C5-C6 165°; C4-C5-C6-O7 178°; C5-C6-O7-H30 57°; hydrogen bond N17-H···O20 2.20 Å                                      4.4
5          C1-O2-C3-C4 67°; O2-C3-C4-C5 168°; C3-C4-C5-C6 -97°; C4-C5-C6-O7 -179°; C5-C6-O7-H30 -63°; hydrogen bond O20-H···N17 1.90 Å                                     4.6